Enthalpies of isomers, calculated (isolated molecules, 298.15 K, ±0.2 kcal/mol):

C8H14BrN:

| isomer | enthalpy above the lowest of these (kcal/mol) |
| --- | --- |
| C=C[C@@H](CN)C[C@H](Br)C=C | 0.7 |
| C=C[C@@H](CN)C[C@@H](Br)C=C | 0.0 |

C12H23NO:

| isomer | enthalpy above the lowest of these (kcal/mol) |
| --- | --- |
| C=C[C@@H](OC/C=C\C(C)(C)C)N(C)C | 3.8 |
| C=C[C@@H](OC/C=C/C(C)(C)C)N(C)C | 0.0 |